Vibrations of FC(F)(F)OCS[C@H](COCn1cccn1)c1ccccc1, C14H15F3N2O2S, calculated (gas phase, harmonic)

Frequencies (harmonic, cm-1): 8, 23, 28, 36, 44, 51, 60, 80, 103, 128, 138, 170, 191, 199, 221, 248, 309, 333, 374, 390, 411, 438, 440, 456, 505, 530, 582, 604, 625, 626, 631, 671, 674, 710, 747, 756, 773, 787, 813, 841, 856, 860, 881, 903, 931, 934, 948, 961, 985, 989, 1004, 1007, 1020, 1039, 1043, 1054, 1073, 1085, 1108, 1114, 1145, 1173, 1192, 1202, 1207, 1228, 1247, 1253, 1271, 1281, 1296, 1299, 1324, 1336, 1355, 1384, 1388, 1391, 1413, 1424, 1436, 1482, 1486, 1490, 1494, 1503, 1534, 1558, 1634, 1653, 3060, 3065, 3065, 3098, 3124, 3138, 3144, 3172, 3176, 3187, 3196, 3208, 3250, 3261, 3280
Zero-point energy: 177.3 kcal/mol
Entropy at 298.15 K (vibrations below 60 cm^-1 counted as 60): 625.0 J/(mol K)
Rotational constants (GHz): 0.368, 0.178, 0.142